**Tautomeric equilibria, computed (isolated molecules, 298.15 K, from a machine-learned potential, ±2 kJ/mol)**

tautomer A: tautomer B; ΔH (A to B) (kJ/mol); ΔG (A to B) (kJ/mol)
CCCC(=O)c1cccc(C(C)(C)C)c1: CCC=C(O)c1cccc(C(C)(C)C)c1; 49; 49
NC(=O)c1cc(C=O)ccn1: N=C(O)c1cc(C=O)ccn1; 49; 51
COC(=O)CC(=O)OOC(C)=O: C=C(O)OOC(O)=CC(=O)OC; 135; 143
COC(=O)CC(=O)OOC(C)=O: COC(=O)C=C(O)OOC(C)=O; 43; 47
COC(=O)CC(=O)OOC(C)=O: COC(O)=CC(=O)OOC(C)=O; 37; 42
COC(=O)CC(=O)OOC(C)=O: C=C(O)OOC(=O)CC(=O)OC; 98; 102
Cc1nc2c([nH]1)CCC2: C=C1NC2=C(CCC2)N1; 104; 108
COC(=O)c1cc(CO)cc(S)n1: COC(=O)c1cc(CO)cc(=S)[nH]1; -4; -3
O=S1(=O)CCC=C1O: O=C1CCCS1(=O)=O; -21; -22
COC(=O)C1COC(S(C)(=O)=O)C1: COC(O)=C1COC(S(C)(=O)=O)C1; 118; 115
CC(=O)c1ccc([N+](=O)[O-])s1: C=C(O)c1ccc([N+](=O)[O-])s1; 49; 51
NC(C(=O)NCC(F)(F)F)[N+](=O)[O-]: N=C(C(O)NCC(F)(F)F)[N+](=O)[O-]; 110; 110
NC(C(=O)NCC(F)(F)F)[N+](=O)[O-]: NC(C(O)=NCC(F)(F)F)=[N+]([O-])O; 70; 74
NC(C(=O)NCC(F)(F)F)[N+](=O)[O-]: NC(C(O)=NCC(F)(F)F)[N+](=O)[O-]; 60; 61
NC(C(=O)NCC(F)(F)F)[N+](=O)[O-]: NC(C(=O)NCC(F)(F)F)=[N+]([O-])O; 14; 16
O=[N+]([O-])C1CCCC([N+](=O)[O-])N1: O=[N+]([O-])C1CCCC(=[N+]([O-])O)N1; 31; 29
O=[N+]([O-])C1CCCC([N+](=O)[O-])N1: [O-][N+](O)=C1CCCC(=[N+]([O-])O)N1; 73; 67
O=C(O)CC(=O)B(O)O: O=C(O)C=C(O)B(O)O; -27; -26
CC(=O)OC(=S)CCO: C=C(O)OC(=S)CCO; 86; 90
CC(=O)OC(=S)CCO: CC(=O)OC(S)=CCO; 29; 24
CC(=O)OC(=S)CCO: C=C(O)OC(S)=CCO; 132; 131